Calculated conformers (gas phase, atoms numbered as in the SMILES, hydrogens last, from a machine-learned potential, ±0.1 kcal/mol)

**COCN[C@H]1CC[C@H](B(O)O)[C@@H](C)[C@@H]1N(C)c1ncc[nH]1**

conformer	shape	ΔE (kcal/mol)
1	C1-O2-C3-N4 177°; O2-C3-N4-C5 -61°; C3-N4-C5-C6 -41°; C7-C8-B9-O10 -83°; C8-B9-O10-H34 177°; N4 on C5 equatorial; B9 on C8 equatorial; C13 on C12 equatorial; N15 on C14 equatorial; hydrogen bond N21-H···O2 1.96 Å	0.00
2	C1-O2-C3-N4 -179°; O2-C3-N4-C5 66°; C3-N4-C5-C6 108°; C7-C8-B9-O10 -87°; C8-B9-O10-H34 -4°; N4 on C5 equatorial; B9 on C8 equatorial; C13 on C12 equatorial; N15 on C14 equatorial; hydrogen bond N4-H···N18 2.26 Å	1.87
3	C1-O2-C3-N4 176°; O2-C3-N4-C5 -62°; C3-N4-C5-C6 138°; C7-C8-B9-O10 -63°; C8-B9-O10-H34 0°; N4 on C5 equatorial; B9 on C8 equatorial; C13 on C12 equatorial; N15 on C14 equatorial	3.25
4	C1-O2-C3-N4 73°; O2-C3-N4-C5 62°; C3-N4-C5-C6 93°; C7-C8-B9-O10 96°; C8-B9-O10-H34 -176°; N4 on C5 equatorial; B9 on C8 equatorial; C13 on C12 equatorial; N15 on C14 equatorial	3.75
5	C1-O2-C3-N4 68°; O2-C3-N4-C5 178°; C3-N4-C5-C6 -43°; C7-C8-B9-O10 -83°; C8-B9-O10-H34 -4°; N4 on C5 equatorial; B9 on C8 equatorial; C13 on C12 equatorial; N15 on C14 equatorial	6.18

**COc1cnc2c(c1)[C@H](C(N)=O)C[C@@H]([Si](C)(C)C)C2**

conformer	shape	ΔE (kcal/mol)
1	C1-O2-C3-C4 180°; C7-C9-C10-N11 -1°; C9-C10-N11-H26 -6°; C13-C14-Si15-C16 -67°	0.00
2	C1-O2-C3-C4 0°; C7-C9-C10-N11 2°; C9-C10-N11-H26 179°; C13-C14-Si15-C16 174°	0.19

**CN(/C=C\CC#N)Cc1ccccc1**

conformer	shape	ΔE (kcal/mol)
1	C1-N2-C3-C4 -176°; C3-C4-C5-C6 -99°; C1-N2-C8-C9 102°; N2-C8-C9-C10 167°	0.00
2	C1-N2-C3-C4 177°; C3-C4-C5-C6 97°; C1-N2-C8-C9 -98°; N2-C8-C9-C10 -178°	0.07
3	C1-N2-C3-C4 -1°; C3-C4-C5-C6 -89°; C1-N2-C8-C9 -63°; N2-C8-C9-C10 -53°	0.38
4	C1-N2-C3-C4 -3°; C3-C4-C5-C6 -75°; C1-N2-C8-C9 62°; N2-C8-C9-C10 -144°	0.47
5	C1-N2-C3-C4 168°; C3-C4-C5-C6 -140°; C1-N2-C8-C9 -83°; N2-C8-C9-C10 -19°	0.85

**C=CC/C=C/c1cccc(Cc2ccccc2)c1**

conformer	shape	ΔE (kcal/mol)
1	C1-C2-C3-C4 -117°; C2-C3-C4-C5 -117°; C4-C5-C6-C7 -9°; C9-C10-C11-C12 116°; C10-C11-C12-C13 -54°	0.00
2	C1-C2-C3-C4 -118°; C2-C3-C4-C5 -117°; C4-C5-C6-C7 172°; C9-C10-C11-C12 -114°; C10-C11-C12-C13 -134°	0.02
3	C1-C2-C3-C4 -117°; C2-C3-C4-C5 -113°; C4-C5-C6-C7 18°; C9-C10-C11-C12 -129°; C10-C11-C12-C13 -118°	0.09
4	C1-C2-C3-C4 10°; C2-C3-C4-C5 -116°; C4-C5-C6-C7 -5°; C9-C10-C11-C12 118°; C10-C11-C12-C13 -52°	0.11
5	C1-C2-C3-C4 -117°; C2-C3-C4-C5 -119°; C4-C5-C6-C7 7°; C9-C10-C11-C12 -49°; C10-C11-C12-C13 -57°	0.11

**C=CC/C=C\c1cccc(Cc2ccccc2)c1**

conformer	shape	ΔE (kcal/mol)
1	C1-C2-C3-C4 12°; C2-C3-C4-C5 -102°; C4-C5-C6-C7 -145°; C9-C10-C11-C12 -125°; C10-C11-C12-C13 69°	0.00
2	C1-C2-C3-C4 -11°; C2-C3-C4-C5 103°; C4-C5-C6-C7 144°; C9-C10-C11-C12 118°; C10-C11-C12-C13 96°	0.09
3	C1-C2-C3-C4 9°; C2-C3-C4-C5 -104°; C4-C5-C6-C7 -143°; C9-C10-C11-C12 53°; C10-C11-C12-C13 -117°	0.35
4	C1-C2-C3-C4 -120°; C2-C3-C4-C5 -140°; C4-C5-C6-C7 144°; C9-C10-C11-C12 -142°; C10-C11-C12-C13 63°	0.44
5	C1-C2-C3-C4 -127°; C2-C3-C4-C5 139°; C4-C5-C6-C7 -144°; C9-C10-C11-C12 139°; C10-C11-C12-C13 -63°	0.60

**CS[C@H]1C[C@H]1[C@H](O)N(C)C**

conformer	shape	ΔE (kcal/mol)
1	C1-S2-C3-C4 66°; C4-C5-C6-O7 16°; C5-C6-O7-H19 64°; C5-C6-N8-C9 65°	0.00
2	C1-S2-C3-C4 -153°; C4-C5-C6-O7 -82°; C5-C6-O7-H19 47°; C5-C6-N8-C9 64°	0.66
3	C1-S2-C3-C4 70°; C4-C5-C6-O7 -75°; C5-C6-O7-H19 -169°; C5-C6-N8-C9 -79°	1.37
4	C1-S2-C3-C4 71°; C4-C5-C6-O7 -68°; C5-C6-O7-H19 -70°; C5-C6-N8-C9 -174°	1.50
5	C1-S2-C3-C4 74°; C4-C5-C6-O7 -96°; C5-C6-O7-H19 167°; C5-C6-N8-C9 60°	1.77